Reaction energies, calculated (isolated molecules, 298.15 K, ±3 kJ/mol)

| reaction | type | heat of reaction (kJ/mol) | ΔG (kJ/mol) |
| --- | --- | --- | --- |
| CC(=O)C=CCO + Cl ⇌ CC(=O)CC(Cl)CO | addition of hydrogen chloride to the C=C bond | -67.8 | -18.0 |
| CC(=O)C=CCO + O ⇌ CC(=O)C(O)CCO | addition of water to the C=C bond | -52.8 | -2.0 |
| CC(=O)C=CCOC(C)=O + C=CC=C ⇌ CC(=O)OCC1CC=CCC1C(C)=O | Diels-Alder reaction with 1,3-butadiene | -167.5 | -98.9 |
| CC(=O)C=CCOC(C)=O + [H][H] ⇌ CC(=O)OCC=CC(C)O | hydrogenation of the C=O bond | -53.1 | -16.0 |
| CC(=O)C=CCS + C=CC=C ⇌ CC(=O)C1CC=CCC1CS | Diels-Alder reaction with 1,3-butadiene | -159.5 | -96.4 |
| CC(=O)C=CCS + ClCl ⇌ CC(=O)C=CC(S)Cl + Cl | chlorination of a saturated carbon | -109.3 | -107.1 |
| CC(=O)C=CC[N+](=O)[O-] + NO ⇌ CC(C=CC[N+](=O)[O-])=NO + O | oxime formation | -54.9 | -49.8 |
| CC(=O)C=CC[N+](=O)[O-] + 3 [H][H] ⇌ CC(=O)C=CCN + 2 O | reduction of the nitro group with hydrogen | -441.1 | -427.3 |
| CC(=O)CC=CBr + Cl ⇌ CC(=O)CC(Cl)CBr | addition of hydrogen chloride to the C=C bond | -68.2 | -20.2 |
| CC(=O)CC=CBr + O ⇌ CC(=O)CC(O)CBr | addition of water to the C=C bond | -59.8 | -7.6 |
| CC(=O)CC=CC=O + [H][H] ⇌ CC(=O)CC=CCO | hydrogenation of the C=O bond | -59.7 | -19.3 |
| CC(=O)CC=CC=O + CO ⇌ COC(C)(O)CC=CC=O | addition of methanol to the carbonyl group | -43.4 | 14.9 |
| CC(=O)CC=CCC=O + C=CC=C ⇌ CC(=O)CC1CC=CCC1CC=O | Diels-Alder reaction with 1,3-butadiene | -168.3 | -100.7 |
| CC(=O)CC=CCC=O + ClCl ⇌ CC(=O)C(Cl)C=CCC=O + Cl | chlorination of a saturated carbon | -113.8 | -112.2 |
| CC(=O)CC=CCN + NO ⇌ CC(CC=CCN)=NO + O | oxime formation | -46.8 | -39.8 |
| CC(=O)CC=CCN + ClCl ⇌ CC(=O)CC=CC(N)Cl + Cl | chlorination of a saturated carbon | -145.9 | -142.7 |
| CC(=O)CC=CCS + O ⇌ CC(=O)CC(O)CCS | addition of water to the C=C bond | -55.6 | -6.4 |
| CC(=O)CC=CCS + C ⇌ CC=CCC(C)=O + CS | exchange of groups with methane | 15.7 | 6.3 |
| CC(=O)CC=CCS(C)(=O)=O + Br ⇌ CC(=O)CCC(Br)CS(C)(=O)=O | addition of hydrogen bromide to the C=C bond | -61.4 | -11.7 |
| CC(=O)CC=CCS(C)(=O)=O + Br ⇌ CC(=O)CC(Br)CCS(C)(=O)=O | addition of hydrogen bromide to the C=C bond | -71.0 | -20.7 |
| CC(=O)CC=CCl + C#N ⇌ CC(O)(C#N)CC=CCl | addition of hydrogen cyanide to the carbonyl group | -45.3 | 4.9 |
| CC(=O)CC=CCl + CO ⇌ COC(C)(O)CC=CCl | addition of methanol to the carbonyl group | -38.1 | 21.4 |
| CC(=O)CC=CNC(C)=O + C ⇌ CC(C)=O + CC=CNC(C)=O | exchange of groups with methane | 22.4 | 8.9 |
| CC(=O)CC=CNC(C)=O + BrBr ⇌ CC(=O)CC(Br)C(Br)NC(C)=O | addition of bromine to the C=C bond | -105.3 | -56.0 |